## Bonds broken and formed, computed (gas phase, 298.15 K, bond dissociation enthalpies in kcal/mol, ±0.6 kcal/mol)

Cc1ccccc1OC(=O)C(F)(F)c1cc(C(C)C)ncn1 + chlorine, ClCl -> hydrogen chloride, Cl + Cc1ccccc1OC(=O)C(F)(F)c1ncnc(C(C)C)c1Cl; broken H-C in Cc1ccccc1OC(=O)C(F)(F)c1cc(C(C)C)ncn1 115.4, Cl-Cl in chlorine, ClCl 57.8; formed H-Cl in hydrogen chloride, Cl 103.0, C-Cl in Cc1ccccc1OC(=O)C(F)(F)c1ncnc(C(C)C)c1Cl 94.0; ΔH 173.2 - 197.0 = -23.8 kcal/mol

Cc1ccccc1S(=O)(=O)Nc1ccccc1 + hydrogen fluoride, F -> fluorobenzene, Fc1ccccc1 + Cc1ccccc1S(N)(=O)=O; broken C-N in Cc1ccccc1S(=O)(=O)Nc1ccccc1 103.7, F-H in hydrogen fluoride, F 136.3; formed C-F in fluorobenzene, Fc1ccccc1 126.6, N-H in Cc1ccccc1S(N)(=O)=O 105.7; ΔH 240.0 - 232.3 = 7.7 kcal/mol

Cc1ccnnc1 + chloromethane, CCl -> methane, C + ClCc1ccnnc1; broken H-C in Cc1ccnnc1 90.5, C-Cl in chloromethane, CCl 83.6; formed H-C in methane, C 104.7, C-Cl in ClCc1ccnnc1 70.5; ΔH 174.1 - 175.2 = -1.1 kcal/mol

Cc1ccnnn1 + hydrogen chloride, Cl -> Cc1nnncc1Cl + hydrogen, [H][H]; broken C-H in Cc1ccnnn1 110.7, Cl-H in hydrogen chloride, Cl 103.0; formed C-Cl in Cc1nnncc1Cl 93.9, H-H in hydrogen, [H][H] 104.1; ΔH 213.7 - 198.0 = 15.7 kcal/mol